Calculated molecules in contact (isolated molecules, best geometry found, against the relaxed molecules far apart, machine-learned potential, ±0.4 kJ/mol):

pair                                      energy gained on contact (kJ/mol)
O=C=NCCO with fluoromethane, CF           25
ammonium, [NH4+] with fluoroform, FC(F)F  40

16
O=C=NCCO and CF, energy gained on contact 25 kJ/mol
O -1.677 -1.732 0.615
C -0.555 -1.882 0.312
N 0.548 -2.186 -0.068
C 1.815 -1.493 0.013
C 1.663 -0.020 -0.291
O 0.805 0.532 0.686
H 2.226 -1.619 1.014
H 2.499 -1.951 -0.697
H 1.249 0.106 -1.294
H 2.650 0.450 -0.258
H 0.314 1.263 0.300
C -2.374 1.674 -0.043
F -1.153 2.230 -0.440
H -2.181 0.707 0.410
H -2.834 2.353 0.669
H -2.994 1.568 -0.927

10
[NH4+] and FC(F)F, energy gained on contact 40 kJ/mol
N 0.005 -1.476 -0.902
H -0.487 -0.607 -0.668
H -0.664 -2.235 -1.025
H 0.643 -1.699 -0.139
H 0.536 -1.349 -1.762
F 0.690 0.459 1.350
C -0.021 1.525 0.959
F 0.756 2.315 0.259
F -0.980 1.040 0.126
H -0.479 2.027 1.802